Bond dissociation enthalpy by substituent (calculated, isolated molecules, 298.15 K, from a machine-learned potential, ±0.02 eV):

substituent: molecule, product, bond dissociation enthalpy (eV)
vinyl: C=CCNC(=O)NCC, [CH2]C=C + CCNC([NH])=O, 3.261
phenyl: CCNC(=O)NCc1ccccc1, CCNC([NH])=O + [CH2]c1ccccc1, 3.387
methylthio: CCNC(=O)NCSC, CCNC([NH])=O + [CH2]SC, 3.643
formyl: CCNC(=O)NCC=O, CCNC([NH])=O + [CH2]C=O, 3.649
acetyl: CCNC(=O)NCC(C)=O, CCNC([NH])=O + [CH2]C(C)=O, 3.715
dimethylamino: CCNC(=O)NCN(C)C, CCNC([NH])=O + [CH2]N(C)C, 3.756
H: CCNC(=O)NC, CCNC([NH])=O + [CH3], 3.849
trifluoromethyl: CCNC(=O)NCC(F)(F)F, CCNC([NH])=O + [CH2]C(F)(F)F, 3.976
aminomethyl: CCNC(=O)NCCN, CCNC([NH])=O + [CH2]CN, 3.982
acetoxy: CCNC(=O)NCOC(C)=O, CCNC([NH])=O + [CH2]OC(C)=O, 4.108
methylsulfonyl: CCNC(=O)NCS(C)(=O)=O, CCNC([NH])=O + [CH2]S(C)(=O)=O, 4.124
fluoro: CCNC(=O)NCF, CCNC([NH])=O + [CH2]F, 4.187

vinyl: C=CC(N)CC1CCC1, C=C[CH]CC1CCC1 + [NH2], 3.135
4-aminophenyl: Nc1ccc(C(N)CC2CCC2)cc1, Nc1ccc([CH]CC2CCC2)cc1 + [NH2], 3.239
4-fluorophenyl: NC(CC1CCC1)c1ccc(F)cc1, [NH2] + Fc1ccc([CH]CC2CCC2)cc1, 3.331
H: NCCC1CCC1, [NH2] + [CH2]CC1CCC1, 3.698
chloromethyl: NC(CCl)CC1CCC1, [NH2] + ClC[CH]CC1CCC1, 3.721
aminomethyl: NCC(N)CC1CCC1, NC[CH]CC1CCC1 + [NH2], 3.766

formyl: O=CC1CCN(S)CC1, O=C[C]1CCN(S)CC1 + [H], 3.778
ethynyl: C#CC1CCN(S)CC1, C#C[C]1CCN(S)CC1 + [H], 3.793
cyano: N#CC1CCN(S)CC1, N#C[C]1CCN(S)CC1 + [H], 3.947
amino: NC1CCN(S)CC1, N[C]1CCN(S)CC1 + [H], 3.959
methoxycarbonyl: COC(=O)C1CCN(S)CC1, COC(=O)[C]1CCN(S)CC1 + [H], 3.959
dimethylamino: CN(C)C1CCN(S)CC1, CN(C)[C]1CCN(S)CC1 + [H], 3.984
mercapto: SC1CCN(S)CC1, S[C]1CCN(S)CC1 + [H], 4.056
nitro: O=[N+]([O-])C1CCN(S)CC1, O=[N+]([O-])[C]1CCN(S)CC1 + [H], 4.088
methylsulfonyl: CS(=O)(=O)C1CCN(S)CC1, CS(=O)(=O)[C]1CCN(S)CC1 + [H], 4.226
tert-butyl: CC(C)(C)C1CCN(S)CC1, CC(C)(C)[C]1CCN(S)CC1 + [H], 4.235
ethyl: CCC1CCN(S)CC1, CC[C]1CCN(S)CC1 + [H], 4.239
acetoxy: CC(=O)OC1CCN(S)CC1, CC(=O)O[C]1CCN(S)CC1 + [H], 4.324